**Electron affinities of radicals (calculated, isolated molecules, 298.15 K, machine-learned potential, ±2 kJ/mol)**

| radical | anion | electron affinity (kJ/mol) |
| --- | --- | --- |
| CC(C)c1cccc(O[CH]C(=O)O)c1 | CC(C)c1cccc(O[CH-]C(=O)O)c1 | 181 |
| COc1cccnc1C[O] | COc1cccnc1C[O-] | 208 |
| C=C[C](C#N)OC(=O)CS(C)(=O)=O | C=C[C-](C#N)OC(=O)CS(C)(=O)=O | 213 |
| [CH2]S(=O)(=O)CC(=O)OC(C#N)C=C | C=CC(C#N)OC(=O)CS([CH2-])(=O)=O | 275 |
| [CH2]S(=O)(=O)c1cc(C(N)=O)oc1C(=O)O | [CH2-]S(=O)(=O)c1cc(C(N)=O)oc1C(=O)O | 326 |
| C=CC(C#N)OC(=O)[CH]S(C)(=O)=O | C=CC(C#N)OC(=O)[CH-]S(C)(=O)=O | 350 |
| CS(=O)(=O)c1cc(C([NH])=O)oc1C(=O)O | CS(=O)(=O)c1cc(C([NH-])=O)oc1C(=O)O | 357 |
| CC(C)c1cccc(OCC([O])=O)c1 | CC(C)c1cccc(OCC(=O)[O-])c1 | 371 |
| CS(=O)(=O)c1cc(C(N)=O)oc1C([O])=O | CS(=O)(=O)c1cc(C(N)=O)oc1C(=O)[O-] | 450 |